Conformers (calculated, isolated molecules, atoms numbered as in the SMILES, hydrogens last, from a machine-learned potential, ±0.1 kcal/mol)

**C[C@H](CS[C@H]1CCC[C@@H]2CCCC[C@@H]2C1)c1nnns1**

conformer	shape	relative energy (kcal/mol)
1	C1-C2-C3-S4 -65°; C2-C3-S4-C5 -88°; C3-S4-C5-C6 -177°; C1-C2-C16-N17 -166°; C8 on C9 axial; C15 on C14 equatorial	0.00
2	C1-C2-C3-S4 -64°; C2-C3-S4-C5 -89°; C3-S4-C5-C6 -173°; C1-C2-C16-N17 -166°; C8 on C9 equatorial; C15 on C14 axial	0.50
3	C1-C2-C3-S4 176°; C2-C3-S4-C5 94°; C3-S4-C5-C6 73°; C1-C2-C16-N17 44°; C8 on C9 axial; C15 on C14 equatorial	0.95
4	C1-C2-C3-S4 66°; C2-C3-S4-C5 79°; C3-S4-C5-C6 71°; C1-C2-C16-N17 -145°; C8 on C9 axial; C15 on C14 equatorial	1.49
5	C1-C2-C3-S4 177°; C2-C3-S4-C5 -60°; C3-S4-C5-C6 -176°; C1-C2-C16-N17 48°; C8 on C9 equatorial; C15 on C14 axial	2.52

**C[C@H](CSc1cccn1C(F)(F)F)[C@@H]1CN[C@H]2c3c[nH]nc3N[C@@H]12**

conformer	shape	relative energy (kcal/mol)
1	C1-C2-C3-S4 -59°; C2-C3-S4-C5 -141°; C3-S4-C5-C6 104°; C8-N9-C10-F11 -131°; C1-C2-C14-C15 -56°	0.00
2	C1-C2-C3-S4 -67°; C2-C3-S4-C5 162°; C3-S4-C5-C6 -93°; C8-N9-C10-F11 -119°; C1-C2-C14-C15 -59°	0.17
3	C1-C2-C3-S4 -54°; C2-C3-S4-C5 -84°; C3-S4-C5-C6 -60°; C8-N9-C10-F11 -123°; C1-C2-C14-C15 -47°	1.09
4	C1-C2-C3-S4 -68°; C2-C3-S4-C5 -178°; C3-S4-C5-C6 -88°; C8-N9-C10-F11 124°; C1-C2-C14-C15 -64°	1.50
5	C1-C2-C3-S4 138°; C2-C3-S4-C5 146°; C3-S4-C5-C6 -106°; C8-N9-C10-F11 9°; C1-C2-C14-C15 -60°	1.99